Computed enthalpies of isomers (gas phase, 298.15 K, ±0.011 eV):

C12H16O3:

isomer,relative enthalpy (eV)
O[C@H]1CCCC[C@@]1(O)Oc1ccccc1,0.000
O[C@H]1CCCC[C@]1(O)Oc1ccccc1,0.003

C11H12N2O4:

isomer,relative enthalpy (eV)
CCCC(=O)O/N=C/c1ccc([N+](=O)[O-])cc1,0.000
CCCC(=O)O/N=C\c1ccc([N+](=O)[O-])cc1,0.121